# Isomers (computed, gas phase, 298.15 K)

## C8H15NOS (±0.9 kJ/mol)

isomer	enthalpy above the lowest of these (kJ/mol)
C1CC[C@H]2NCO[C@H]2CSC1	17
C1CC[C@H]2NCO[C@@H]2CSC1	0

## C7H13NO3 (±0.9 kJ/mol)

isomer	enthalpy above the lowest of these (kJ/mol)
CN(C)CC(=O)/C=C(/O)CO	28
CN(C)CC(=O)/C=C(\O)CO	0

## C7H7NO3 (±2 kJ/mol)

isomer	enthalpy above the lowest of these (kJ/mol)
CC(=O)Oc1cccnc1O	12
O=Cc1ccc(CC(=O)O)[nH]1	0